**Bond dissociation enthalpies of CON1CCCCC1, calculated (gas phase, 298.15 K, machine-learned potential, ±1.9 kJ/mol)**

bond	radicals formed	bond dissociation enthalpy (kJ/mol)
C-O	[CH3] + [O]N1CCCCC1	226
N-O	C[O] + C1CC[N]CC1	233
C-H	CON1[CH]CCCC1 + [H]	398
C-H	[CH2]ON1CCCCC1 + [H]	403
C-H	CON1CC[CH]CC1 + [H]	416
C-H	CON1C[CH]CCC1 + [H]	419